# Isomers, calculated (isolated molecules, 298.15 K)

## C8H9N3OS (±1 kJ/mol)

isomer	enthalpy above the lowest of these (kJ/mol)
CC#Cn1c(SC)cnc1/C=N\O	0
CC#Cn1c(SC)cnc1/C=N/O	2

## C9H16NP (±0.9 kJ/mol)

isomer	enthalpy above the lowest of these (kJ/mol)
C#C[C@H]1CCCN[C@H]1P(C)C	0
C#C[C@H]1CCCN[C@@H]1P(C)C	2

## C7H10O2 (±0.8 kJ/mol)

isomer	enthalpy above the lowest of these (kJ/mol)
C=C(C=O)/C=C/COC	0
C=C(C=O)/C=C\COC	10

## C15H24N2O (±1.2 kJ/mol)

isomer	enthalpy above the lowest of these (kJ/mol)
CC(=O)[C@H]1NC[C@H]2C[C@H](C#N)CC[C@@H]2[C@@H]1C(C)C	0
CC(=O)[C@H]1NC[C@H]2C[C@@H](C#N)CC[C@@H]2[C@H]1C(C)C	10
CC(=O)[C@H]1NC[C@H]2C[C@H](C#N)CC[C@@H]2[C@H]1C(C)C	11
CC(=O)[C@H]1NC[C@H]2C[C@@H](C#N)CC[C@H]2[C@H]1C(C)C	25

## C9H9N5S (±3 kJ/mol)

isomer	enthalpy above the lowest of these (kJ/mol)
C(/CNc1cnsn1)=N\c1ccccn1	0
NNc1cccnc1/N=C/c1ccsn1	74

## C4H4BrNO (±0.7 kJ/mol)

isomer	enthalpy above the lowest of these (kJ/mol)
N#C/C=C/OCBr	0
N#C/C=C\OCBr	3

## C15H23Cl2N2OP (±1.3 kJ/mol)

isomer	enthalpy above the lowest of these (kJ/mol)
C[P@](C/C=C\Cl)[C@](C)(COCN)c1cccc(Cl)c1CN	0
C[P@](C/C=C/Cl)[C@@](C)(COCN)c1cccc(Cl)c1CN	2
C[P@](C/C=C/Cl)[C@](C)(COCN)c1cccc(Cl)c1CN	4
C[P@](C/C=C\Cl)[C@@](C)(COCN)c1cccc(Cl)c1CN	7

## C7H12N2 (±0.8 kJ/mol)

isomer	enthalpy above the lowest of these (kJ/mol)
CN(C)[C@H]1C[C@H]1CC#N	0
CN(C)[C@H]1C[C@@H]1CC#N	1